# Geometry (computed, gas phase, Å, at the energy minimum)

40
C15H16N4O4S
H 0.18 1.81 -2.92
C -2.77 -1.10 0.71
H 3.59 -2.15 2.02
H -3.03 -1.42 -3.02
C 1.36 -0.90 1.34
H 3.98 -0.88 0.85
O -3.02 2.26 2.07
H 2.86 -0.08 2.65
C -0.36 3.99 -0.58
H 4.03 -2.57 -0.98
C -0.86 -0.02 1.66
H -1.82 -2.24 -2.04
N -3.20 -2.08 0.28
O -1.73 0.35 -1.60
H -1.38 0.34 -3.64
H 5.18 -3.00 0.30
C 0.93 0.77 3.02
C -1.97 -1.61 -2.92
H -1.61 -2.13 -3.80
O -4.11 1.17 0.11
S -2.96 1.50 0.88
C -1.24 1.56 -1.31
H -0.01 4.97 -0.29
N -2.24 0.01 1.26
O 2.12 -1.75 0.62
C 4.12 -2.88 0.06
C -1.22 -0.31 -2.77
H 1.30 1.40 3.82
N -1.28 3.42 0.19
C -1.71 2.23 -0.17
C -0.41 0.80 2.69
H 3.63 -3.84 0.18
C 1.83 -0.08 2.36
C -0.26 2.25 -2.04
N 0.18 3.45 -1.68
H -1.10 1.45 3.21
H -0.15 -0.47 -2.64
C 3.50 -1.85 0.97
H -0.35 -1.51 0.19
C 0.01 -0.86 0.98

Structure: CCOc1cccc(N(C#N)S(=O)(=O)c2ncncc2OCC)c1

30
C14H13F3
H 3.42 -1.38 3.69
H 4.63 -3.01 2.47
C 4.17 -2.80 1.51
C -3.46 1.11 -1.27
H 3.70 -3.71 1.14
H -4.51 1.03 -1.52
C 2.50 -1.30 0.37
F -3.22 2.19 -4.21
C -3.22 2.86 -3.04
C -2.93 0.32 -0.27
H 0.41 -1.61 2.09
C -1.31 2.14 -1.59
H 0.90 -0.68 -0.80
C -0.78 1.34 -0.59
H 2.22 -0.24 2.85
H 4.95 -2.53 0.80
H -3.56 -0.39 0.25
H -1.76 -0.71 1.92
C -2.65 2.03 -1.93
C 2.91 -1.07 2.79
C -1.05 -0.47 1.13
F -4.49 3.20 -2.80
F -2.53 3.98 -3.23
H -0.69 2.87 -2.09
C -1.57 0.40 0.07
H 0.26 1.46 -0.30
C 0.18 -1.02 1.21
C 1.21 -0.96 0.19
C 3.16 -1.69 1.63
H 3.13 -1.33 -0.51

Structure: C=C(C)/C=C\C=C/c1ccc(C(F)(F)F)cc1

24
C8H14ClN
H 1.50 0.48 -1.14
H 0.03 0.61 1.73
C 0.02 -1.30 0.66
H -2.91 1.84 -3.01
H -0.50 1.32 -2.43
C -2.60 1.76 -1.98
H -0.95 -1.64 1.00
H 2.50 0.80 1.96
H 1.80 -1.27 -1.22
H 0.86 -0.48 -2.49
C 1.07 -0.49 -1.42
C 1.27 -0.82 2.87
H 1.14 -0.27 3.79
H 0.67 -2.18 0.61
C 0.60 -0.31 1.63
C -1.22 0.03 -0.90
C 2.09 -0.18 1.78
H -2.07 -0.20 -0.27
N -0.14 -0.79 -0.70
H -3.40 1.32 -1.39
H 1.35 -1.89 2.98
H 2.70 -0.83 1.17
C -1.33 1.02 -1.81
Cl -2.46 3.48 -1.42

Structure: CN(/C=C/CCl)CC1CC1